Wheel of single atoms of C and N, C22N4, computed

Start (Å):
C 4.48 0.06 0.08
C 4.14 1.37 -0.04
C 3.37 2.79 0.04
C 2.21 3.92 -0.08
C 0.62 4.36 -0.07
C -0.73 4.20 0.13
C -2.20 3.82 0.02
C -3.37 2.69 0.01
C -4.10 1.48 0.10
C -4.41 -0.01 0.10
C -4.10 -1.49 -0.07
C -3.32 -2.76 0.02
C -2.16 -3.90 -0.09
C -0.85 -4.15 0.02
C 0.66 -4.24 0.02
C 2.24 -3.86 -0.01
C 3.34 -2.86 -0.06
C 4.10 -1.46 -0.02
N -1.50 0.06 0.01
N -0.10 -0.06 -0.04
N 1.51 -0.03 0.12
N 2.88 0.07 0.00
C 0.00 -2.96 0.15
C -0.09 -1.37 0.00
C 0.10 1.44 -0.06
C -0.03 2.90 -0.03

Relaxed: C22N4
Energy released: 40.5 eV, ±2%

Relaxed positions (Å):
C (3.60, -0.62, -0.49); C (3.23, 1.73, -0.19); C (2.95, 2.87, 0.18); C (2.02, 3.83, 0.48); C (0.78, 3.44, 0.22); C (-0.57, 3.04, 0.23); C (-1.84, 3.01, 0.81); C (-2.70, 2.31, 1.34); C (-3.47, 1.31, 1.82); C (-3.58, 0.09, 2.01); C (-3.46, -1.24, 2.00); C (-2.74, -2.20, 1.62); C (-1.90, -3.08, 1.14); C (-0.95, -3.05, 0.22); C (0.33, -3.26, -0.40); C (1.70, -3.50, -0.35); C (2.79, -2.94, -0.33); C (3.57, -1.84, -0.51); N (-0.62, -0.54, -2.75); N (-0.71, 0.26, -1.24); N (1.60, 0.17, -1.04); N (2.88, 0.52, -0.66); C (-0.48, -2.34, -0.94); C (-0.57, -1.09, -1.64); C (0.53, 0.91, -0.90); C (0.29, 2.21, -0.41)